**Geometry of FC(F)(F)[C@@H](Br)Cc1ccc(Cl)cc1, C9H7BrClF3, calculated (isolated molecules, Å, at the energy minimum)**

Rotational constants (GHz): 1.011, 0.205, 0.185

21
C9H7BrClF3
Cl 1.1808 -4.1899 2.2542
H -0.7866 -2.2205 2.7943
C -0.1499 -1.8554 2.0024
C -0.3635 -0.6090 1.4282
C -0.9581 1.1497 -1.2200
F -1.8325 3.2155 -0.5855
F -2.3855 2.5040 -2.5383
H 1.0801 1.5822 -0.7218
C 1.5199 -0.9314 -0.0211
C -1.3909 2.5371 -1.6565
C 0.1909 1.2040 -0.2193
Br -0.4790 0.1096 -2.7809
H 2.5699 -2.7987 0.2095
H -1.8313 0.6616 -0.7935
C 0.4629 -0.1340 0.4101
C 0.9078 -2.6331 1.5494
H 2.1701 -0.5769 -0.8092
H -1.1812 0.0044 1.7864
C 1.7500 -2.1807 0.5439
H -0.0836 1.9232 0.5549
F -0.3902 3.2383 -2.1871